**Computed bonds broken and formed (isolated molecules, 298.15 K, bond dissociation enthalpies in kcal/mol, from a machine-learned potential, ±0.6 kcal/mol)**

OB(O)c1nnncc1NC(F)(F)F + [H][H] → NC(F)(F)F + OB(O)c1ccnnn1; broken N-C in OB(O)c1nnncc1NC(F)(F)F 108.5, H-H in [H][H] 104.1; formed N-H in NC(F)(F)F 109.7, C-H in OB(O)c1ccnnn1 104.2; ΔH 212.6 - 213.9 = -1.3 kcal/mol